Geometry, calculated (gas phase, Å, at the energy minimum):

28
C7H12N6O3
O -3.801 0.285 -1.610
H 1.012 0.596 -2.615
H -0.971 -1.660 1.810
C -1.905 -0.519 0.190
C 1.810 -0.997 0.919
N 2.404 1.478 1.139
H 0.598 -0.978 -2.474
C 0.430 -0.992 0.266
H 1.846 -1.815 1.640
N -1.222 0.107 -0.958
C 0.234 0.095 -0.787
N 1.005 -0.191 -1.981
N 2.091 0.322 2.999
N -2.979 1.375 -1.982
N 2.591 2.289 2.077
H -0.614 0.068 1.826
C -0.771 -0.797 1.178
H -2.402 -1.437 -0.122
H -2.659 0.149 0.595
H 2.541 -0.812 -0.860
H 0.338 -1.955 -0.247
H -4.651 0.556 -1.961
O 2.830 -1.215 -0.024
O 2.404 1.613 3.277
H -1.076 1.946 -1.954
C -1.763 1.171 -1.632
C 2.091 0.253 1.703
H 0.588 1.062 -0.416
SMILES: N[C@@H]1[C@@H]([C@@H](O)c2nnon2)CCN1/C=N\O